Calculated enthalpies of isomers of C11H9F3N2S (gas phase, 298.15 K, ±0.7 kcal/mol)

isomer: ΔH relative to the lowest isomer listed (kcal/mol)
- C#CCNC(=S)Nc1ccc(C(F)(F)F)cc1: 33.3
- C[C@@H](c1ccccn1)c1ncsc1C(F)(F)F: 0.0
- CC#CNC(=S)Nc1ccc(C(F)(F)F)cc1: 31.6